Geometry (calculated, gas phase, Å, at the energy minimum)

21
C7H11BrO2
H 3.371 0.514 0.554
C -1.585 0.648 -0.125
C 1.547 0.233 -0.622
H -3.345 -0.678 -0.249
O -1.362 1.835 -0.210
H 1.509 -1.878 1.001
C 2.769 -0.301 0.156
H 0.789 1.086 1.225
C -2.855 0.126 -0.786
H -3.187 1.933 -1.129
H -1.137 -0.451 1.600
C 1.794 -0.849 1.222
O -3.722 1.125 -1.074
Br -2.160 -0.780 -2.434
H 3.421 -1.011 -0.347
H 1.621 1.206 -1.100
H -0.767 -1.298 0.108
H 2.080 -0.775 2.269
H 1.189 -0.497 -1.351
C -0.702 -0.327 0.601
C 0.734 0.139 0.688
SMILES: O=C(CC1CCC1)[C@@H](O)Br

28
C10H16O2
H 1.233 0.543 1.948
C -0.386 0.280 -1.963
H -1.306 -0.401 0.531
C -0.523 1.069 3.830
H 0.191 -0.708 -4.468
C 1.353 -1.483 -2.755
O 0.951 1.556 -0.487
H -0.120 -2.474 -4.098
H 0.243 -1.208 0.450
C 0.181 0.622 -0.591
H -1.477 0.380 -1.904
C 0.225 -1.512 -3.751
C 0.156 0.375 1.914
H -0.107 2.605 2.203
H -1.268 -0.833 3.047
H -0.564 -1.896 -1.728
C -0.576 1.645 2.398
H -1.387 1.215 4.472
H 1.778 -2.421 -2.432
C -0.313 -0.329 3.206
H -1.602 1.664 2.023
H 0.371 1.402 4.354
O 0.119 1.178 -2.912
C -0.047 -1.154 -2.322
C -0.226 -0.228 0.584
H 0.375 -1.015 3.694
H 0.679 1.789 -2.411
H 2.045 -0.658 -2.833
SMILES: O=C(CC1CCC1)[C@@H](O)C1CC1

26
C9H14O3
H 0.347 3.124 -3.107
C -0.215 -1.033 1.450
H 1.986 -3.040 2.324
O -0.913 3.137 -1.040
C -1.103 1.760 -1.173
H 1.912 -0.932 0.976
C 0.330 2.063 -3.310
C -0.394 1.199 -2.386
H -0.787 0.257 -2.755
H 1.561 -0.120 2.512
C 1.271 -0.937 1.859
H 0.456 1.748 -4.337
H -0.942 -3.117 1.982
H 0.176 -3.009 0.608
H -0.841 -0.639 2.251
C -0.641 -0.453 0.122
C -0.098 -2.569 1.568
H -1.648 -0.782 -0.156
C 1.149 -2.357 2.454
H -0.536 3.257 -0.155
H 0.022 -0.808 -0.674
O -0.219 1.725 1.017
H 0.882 -2.321 3.509
O 1.031 1.262 -2.348
C -0.613 1.051 0.090
H -2.172 1.535 -1.282
SMILES: O=C(CC1CCC1)[C@@H](O)[C@H]1CO1

22
C7H12O2S
H 1.265 -0.037 -3.671
H 1.032 1.176 1.987
S -0.052 -0.202 -3.851
C 0.126 0.747 -1.314
H -1.334 -1.690 1.734
C 0.317 -0.612 0.797
C 0.235 0.441 1.924
H 0.596 2.591 -2.563
H 1.362 -0.830 0.577
H 1.215 -0.972 3.276
H -0.483 -1.268 -1.109
H -0.440 -0.627 3.807
C 0.211 -0.721 2.941
H -1.626 0.980 -2.572
H -0.726 0.957 1.896
H -1.486 -0.112 -0.266
C -0.544 1.087 -2.642
O -0.224 2.376 -3.032
C -0.245 -1.649 1.794
H 0.151 -2.662 1.757
C -0.444 -0.371 -0.486
O 1.095 1.398 -0.985
SMILES: O=C(CC1CCC1)[C@@H](O)S

24
C7H14O2Si
H -2.927 1.552 -2.188
C 1.721 -2.401 1.621
C -0.451 -0.095 0.116
H 0.516 2.177 -2.697
C -0.041 0.762 -1.055
C -0.494 2.198 -1.082
H 1.946 -0.232 1.444
H -0.186 -1.636 2.365
H -2.946 1.916 0.196
H -0.431 -3.100 1.391
O 0.622 0.336 -1.981
O -0.009 2.850 -2.237
H -2.708 3.795 -1.297
H -1.490 -0.401 -0.058
H -0.100 2.675 -0.175
H 0.440 -1.899 -0.618
C 0.191 -2.217 1.522
H -0.465 0.517 1.022
C 0.431 -1.308 0.297
C 1.880 -1.106 0.794
H 2.167 -2.433 2.611
H 2.669 -1.058 0.047
H 2.050 -3.270 1.053
Si -2.385 2.376 -1.092
SMILES: O=C(CC1CCC1)[C@@H](O)[SiH3]